# Geometry, computed (gas phase, Å, at the energy minimum)

30
C9H15FN2O2S
C 1.293 -2.249 -0.434
O -2.484 1.659 -3.382
H 1.682 -3.033 0.218
H 1.086 -2.700 -1.404
N -0.899 -1.129 -0.820
H 0.970 2.802 1.587
H -2.388 1.282 -4.259
O -0.757 1.668 1.381
C -0.282 0.744 0.489
C 2.285 -1.086 -0.484
C -1.446 0.096 -0.295
H -0.288 2.987 2.829
H -2.432 1.951 -1.024
C 2.037 -0.370 0.845
H -0.436 -0.929 -1.700
C 0.236 2.278 2.198
C -1.991 1.011 -1.341
N -1.923 0.672 -2.564
C 0.515 -0.442 1.048
H 2.421 0.648 0.859
H -0.502 -2.374 0.804
S -2.774 -0.269 0.929
H 0.737 1.537 2.822
H 2.524 -0.923 1.651
H 0.241 -0.561 2.094
H -3.326 -1.194 0.135
H 2.048 -0.417 -1.312
C 0.034 -1.652 0.191
F 0.503 1.406 -0.458
H 3.316 -1.413 -0.602
SMILES: CO[C@@]1(F)[C@@H]2CCC[C@@H]2N[C@]1(S)/C=N/O

30
C9H15FN2O2S
H -3.171 -0.172 0.789
H 4.046 -0.467 0.446
N -0.341 0.968 -3.590
C 0.347 0.554 -2.601
C -1.163 0.675 0.790
O 2.250 0.102 -0.264
H 0.516 -2.146 1.541
C 0.150 0.871 -1.147
H -1.783 2.061 -4.018
C -2.247 -0.237 1.361
H 2.726 -0.640 1.620
C 0.896 -0.123 -0.237
C -1.608 -1.624 1.341
C -0.174 -1.344 1.794
H 2.883 -1.800 0.277
C 3.010 -0.760 0.574
H -2.462 0.060 2.390
O -1.395 1.800 -3.181
H -1.207 1.685 1.205
S 0.745 2.608 -0.825
H 1.183 -0.077 -2.872
C 0.190 -0.010 1.122
H 2.052 2.338 -0.912
H -1.602 -2.010 0.322
H -2.121 -2.341 1.979
H -1.851 1.323 -1.093
H 0.804 0.624 1.758
H -0.150 -1.210 2.877
N -1.191 0.685 -0.675
F 0.669 -1.392 -0.769
SMILES: CO[C@@]1(F)[C@@H]2CCC[C@@H]2N[C@]1(S)/C=N\O

14
C4H6N2O2
H -1.991 1.354 1.391
H -1.191 0.543 -0.677
C -0.999 0.912 1.327
O -0.243 -0.742 -2.341
C 0.448 -1.106 -1.427
O 1.434 -2.008 -1.555
H -0.847 0.321 2.231
H 1.204 0.099 0.113
N -0.936 0.050 0.169
C 0.003 2.001 1.325
C 0.352 -0.583 -0.021
H 1.464 -2.255 -2.487
H 0.484 -1.407 0.680
N 0.818 2.820 1.274
SMILES: N#CCNCC(=O)O

14
C5H6BrNO
H -0.156 -0.106 -1.657
H 1.817 -1.036 0.603
C 0.801 -1.396 0.726
Br 0.538 -2.788 -0.597
C -0.171 -0.236 0.547
O 1.231 1.256 -0.807
H 0.040 0.479 1.347
C -0.033 1.935 -0.838
H -0.269 2.497 0.056
N -2.677 -0.968 0.791
C 0.039 0.481 -0.767
C -1.569 -0.657 0.685
H 0.679 -1.870 1.693
H -0.270 2.409 -1.780
SMILES: N#C[C@@H](CBr)[C@H]1CO1